Computed positions (Å) and forces (eV/Å, ±0.009), distorted molecules. Atoms in the order of the SMILES, hydrogens last

**C=CO[C@@H](/C=C\C)[Si](C)(C)C**

Energy above the relaxed shape: 3.401 eV

atom  x (Å)   y (Å)   z (Å)   Fx (eV/Å)  Fy (eV/Å)  Fz (eV/Å)
C1    1.929   1.221   -2.614  -2.522     -2.170     3.801
C2    2.112   -0.063  -2.069  -2.053     2.094      0.759
O3    1.458   -0.728  -0.957  0.779      1.725      -2.623
C4    0.398   0.085   -0.332  0.925      -0.066     -2.103
C5    -0.858  0.138   -1.309  4.221      -1.367     2.597
C6    -1.669  1.130   -1.297  -4.354     3.193      -1.782
C7    -1.678  2.455   -0.566  -0.942     -1.526     2.627
Si8   0.197   -0.923  1.214   -1.468     -2.098     0.453
C9    -1.168  -0.156  2.124   1.786      6.843      -3.580
C10   -0.471  -2.730  0.772   -0.968     4.459      -6.625
C11   1.719   -1.069  2.288   -0.069     -0.168     -6.337
H12   2.578   1.496   -3.394  0.444      0.430      -0.829
H13   1.074   1.916   -2.179  2.187      -1.401     -1.204
H14   2.769   -0.747  -2.514  0.989      -0.747     -0.382
H15   0.946   1.056   -0.207  -1.178     -0.314     0.273
H16   -0.947  -0.752  -1.894  -0.326     -0.275     -0.282
H17   -2.572  1.050   -1.950  0.784      -0.130     0.319
H18   -0.817  2.461   0.066   0.999      0.722      0.113
H19   -2.474  2.445   0.260   0.576      -0.281     -1.231
H20   -1.876  3.391   -1.057  0.348      -0.064     -0.836
H21   -1.431  -0.655  2.906   -1.852     -2.810     4.881
H22   -2.008  0.196   1.523   -0.198     -0.744     -0.133
H23   -0.787  0.959   2.449   -0.546     -2.584     -0.215
H24   0.105   -3.160  -0.082  0.174      -0.323     1.289
H25   -1.509  -2.551  0.040   2.357      -0.176     2.384
H26   -0.744  -3.303  1.540   -0.740     -2.532     2.885
H27   2.056   -0.108  2.420   1.143      1.972      0.929
H28   2.342   -1.574  1.469   -0.137     0.535      1.487
H29   1.571   -1.674  3.061   -0.360     -2.197     3.365

**CC(=O)O[C@@H](F)CS**

Energy above the relaxed shape: 0.773 eV

atom  x (Å)   y (Å)   z (Å)   Fx (eV/Å)  Fy (eV/Å)  Fz (eV/Å)
C1    -1.927  1.584   0.430   0.045      -0.013     -0.020
C2    -1.200  0.321   0.769   -0.355     -0.024     0.405
O3    -1.363  -0.355  1.743   0.075      0.097      -0.151
O4    -0.283  0.029   -0.203  0.366      -1.198     -0.270
C5    0.445   -1.155  -0.022  -1.562     -0.940     -1.057
F6    -0.473  -2.406  -0.579  2.415      3.242      1.431
C7    1.695   -1.069  -0.858  -0.484     -0.586     -0.277
S8    2.866   0.156   -0.235  -0.120     -0.026     0.106
H9    -2.686  1.777   1.178   0.010      -0.015     0.008
H10   -2.378  1.492   -0.556  -0.008     -0.005     -0.008
H11   -1.219  2.410   0.394   0.003      0.006      -0.005
H12   0.636   -1.324  1.034   -0.429     -0.566     -0.133
H13   1.426   -0.865  -1.891  0.036      -0.001     -0.005
H14   2.207   -2.028  -0.815  0.005      0.014      -0.016
H15   2.100   1.223   -0.482  0.004      0.011      -0.008

**C=CC/C=C\C(=O)OCSC**

Energy above the relaxed shape: 11.313 eV

atom  x (Å)   y (Å)   z (Å)   Fx (eV/Å)  Fy (eV/Å)  Fz (eV/Å)
C1    -0.536  1.940   2.664   -2.475     -6.569     7.301
C2    -1.303  0.748   2.469   0.413      6.294      3.276
C3    -2.291  0.463   1.553   13.115     -3.571     -6.978
C4    -1.669  1.408   0.150   -6.461     0.084      8.638
C5    -1.054  1.079   -0.858  4.331      -2.836     -5.475
C6    -0.408  -0.180  -1.154  2.929      -7.203     0.564
O7    -0.385  -1.248  -0.422  -0.475     4.672      -3.017
O8    0.457   -0.255  -2.438  -4.799     4.552      2.482
C9    1.027   -1.462  -2.841  3.549      6.041      1.027
S10   2.648   -1.209  -2.255  2.642      0.816      -12.210
C11   2.842   -1.541  -0.777  1.988      8.091      7.085
H12   0.047   2.086   1.947   4.671      3.012      -6.301
H13   0.059   1.733   3.696   -1.346     1.297      -2.262
H14   -1.613  0.480   3.385   -0.629     -2.019     3.581
H15   -1.785  -0.549  1.192   -2.248     0.957      0.281
H16   -3.161  0.622   1.335   -9.896     1.411      -0.555
H17   -2.180  2.342   0.303   0.503      0.627      -0.437
H18   -0.828  1.770   -1.568  0.442      2.067      -2.138
H19   0.786   -1.595  -3.797  0.005      -0.748     -3.904
H20   0.633   -2.019  -2.232  -4.159     -7.455     5.620
H21   3.916   -1.533  -0.563  -0.311     0.327      0.068
H22   2.451   -2.247  -0.324  -3.759     -7.027     3.838
H23   2.256   -0.475  -0.168  1.967      -2.820     -0.486

**CC(C)(C)/C=C(\O)Cc1ccc(F)cc1**

Energy above the relaxed shape: 1.847 eV

atom  x (Å)   y (Å)   z (Å)   Fx (eV/Å)  Fy (eV/Å)  Fz (eV/Å)
C1    3.697   0.493   -0.819  0.897      0.518      1.156
C2    2.498   -0.431  -0.608  1.946      1.278      1.216
C3    2.983   -1.732  0.038   -0.110     -0.048     -0.301
C4    2.123   -0.542  -2.001  -6.781     -5.233     0.839
C5    1.506   0.276   0.290   -0.127     0.027      -0.270
C6    0.328   -0.192  0.712   -0.029     -0.137     -0.068
O7    -0.099  -1.449  0.367   0.024      0.076      0.054
C8    -0.605  0.572   1.608   -0.024     0.002      0.018
C9    -1.994  0.666   1.020   0.023      -0.013     0.007
C10   -3.080  0.047   1.633   0.008      -0.002     0.020
C11   -4.357  0.112   1.077   0.006      0.003      -0.010
C12   -4.521  0.808   -0.103  -0.032     0.004      -0.009
F13   -5.746  0.882   -0.650  0.033      -0.003     0.011
C14   -3.465  1.433   -0.747  -0.017     0.008      -0.020
C15   -2.202  1.353   -0.179  0.010      0.014      -0.006
H16   4.435   0.019   -1.468  -0.032     -0.005     0.051
H17   3.388   1.431   -1.283  -0.013     -0.045     0.042
H18   4.179   0.725   0.131   0.209      0.150      0.052
H19   3.453   -1.530  1.001   -0.029     0.066      -0.052
H20   2.155   -2.419  0.198   -0.027     -0.001     -0.035
H21   3.718   -2.219  -0.606  0.000      -0.005     0.015
H22   1.005   -1.397  -1.857  2.527      1.939      -0.612
H23   1.536   0.179   -2.455  -0.239     2.030      -0.896
H24   2.595   -1.227  -2.618  1.732      -0.600     -1.180
H25   1.770   1.264   0.645   0.030      -0.023     -0.020
H26   -1.046  -1.504  0.526   0.011      -0.004     -0.009
H27   -0.193  1.566   1.774   0.008      0.014      0.009
H28   -0.664  0.072   2.578   0.008      0.001      -0.011
H29   -2.935  -0.486  2.564   -0.002     0.005      -0.013
H30   -5.206  -0.362  1.545   -0.007     -0.002     0.005
H31   -3.641  1.964   -1.671  0.004      -0.010     0.014
H32   -1.362  1.822   -0.673  -0.005     -0.006     0.004